## Conformers of O=S(=O)(N[C@@H]1CCSC1)[C@@]12CCC[C@H]1SCNC2 (computed, gas phase, atoms numbered as in the SMILES, hydrogens last, from a machine-learned potential, ±0.1 kcal/mol)

conformer	shape	ΔE (kcal/mol)
1	O1-S2-N4-C5 71°; S2-N4-C5-C6 -158°; O1-S2-C10-C11 -61°; S2 on C10 axial; C11 on C10 equatorial; C13 on C14 equatorial	0.00
2	O1-S2-N4-C5 -10°; S2-N4-C5-C6 -159°; O1-S2-C10-C11 -71°; S2 on C10 axial; C11 on C10 equatorial; C13 on C14 equatorial	0.01
3	O1-S2-N4-C5 138°; S2-N4-C5-C6 -82°; O1-S2-C10-C11 166°; S2 on C10 axial; C11 on C10 equatorial; C13 on C14 equatorial; hydrogen bond N17-H···O1 2.13 Å	0.41
4	O1-S2-N4-C5 29°; S2-N4-C5-C6 -172°; O1-S2-C10-C11 21°; S2 on C10 axial; C11 on C10 equatorial; C13 on C14 equatorial; hydrogen bond N17-H···O3 2.08 Å	0.42
5	O1-S2-N4-C5 132°; S2-N4-C5-C6 -84°; O1-S2-C10-C11 27°; S2 on C10 axial; C11 on C10 equatorial; C13 on C14 equatorial; hydrogen bond N17-H···O3 2.10 Å	0.52